## Calculated bond lengths and angles (gas phase, atoms numbered as in the SMILES, hydrogens last)

### C=C[C@@H](OC(C)=N)c1ccc(F)cc1

| bond | length (Å) |
| --- | --- |
| C1=C2 | 1.331 |
| C2-C3 | 1.498 |
| C3-O4 | 1.434 |
| O4-C5 | 1.349 |
| C5-C6 | 1.497 |
| C5=N7 | 1.269 |
| C3-C8 | 1.511 |
| C8:C9 | 1.391 |
| C9:C10 | 1.391 |
| C10:C11 | 1.381 |
| C11-F12 | 1.344 |
| C11:C13 | 1.384 |
| C13:C14 | 1.389 |
| C14:C8 | 1.394 |

| angle | value (degrees) |
| --- | --- |
| C1-C2-C3 | 125.8 |
| C2-C3-O4 | 108.0 |
| C2-C3-C8 | 111.5 |
| O4-C3-C8 | 110.5 |
| C3-O4-C5 | 116.5 |
| O4-C5-C6 | 110.1 |
| O4-C5-N7 | 121.5 |
| C6-C5-N7 | 128.4 |
| C3-C8-C9 | 120.7 |
| C3-C8-C14 | 120.0 |
| C9-C8-C14 | 119.4 |
| C8-C9-C10 | 120.8 |
| C9-C10-C11 | 118.3 |
| C10-C11-F12 | 118.9 |

### Cn1ccc(Sc2ccc(S)c(Cl)c2)c1OC(F)(F)F

| bond | length (Å) |
| --- | --- |
| C1-N2 | 1.449 |
| N2:C3 | 1.373 |
| C3:C4 | 1.371 |
| C4:C5 | 1.425 |
| C5-S6 | 1.741 |
| S6-C7 | 1.768 |
| C7:C8 | 1.397 |
| C8:C9 | 1.382 |
| C9:C10 | 1.400 |
| C10-S11 | 1.757 |
| C10:C12 | 1.394 |
| C12-Cl13 | 1.733 |
| C12:C14 | 1.391 |
| C5:C15 | 1.378 |
| C15-O16 | 1.371 |
| O16-C17 | 1.359 |
| C17-F18 | 1.317 |
| C17-F19 | 1.336 |
| C17-F20 | 1.322 |
| C15:N2 | 1.360 |
| C14:C7 | 1.387 |

| angle | value (degrees) |
| --- | --- |
| C1-N2-C3 | 125.7 |
| C1-N2-C15 | 126.2 |
| C3-N2-C15 | 108.1 |
| N2-C3-C4 | 108.8 |
| C3-C4-C5 | 107.5 |
| C4-C5-S6 | 127.8 |
| C4-C5-C15 | 105.8 |
| S6-C5-C15 | 126.3 |
| C5-S6-C7 | 103.0 |
| S6-C7-C8 | 116.9 |
| S6-C7-C14 | 123.8 |
| C8-C7-C14 | 119.3 |
| C7-C8-C9 | 120.2 |
| C8-C9-C10 | 121.5 |

### O=CCOC(=O)Cc1ccco1

| bond | length (Å) |
| --- | --- |
| O1=C2 | 1.202 |
| C2-C3 | 1.509 |
| C3-O4 | 1.413 |
| O4-C5 | 1.349 |
| C5=O6 | 1.201 |
| C5-C7 | 1.510 |
| C7-C8 | 1.482 |
| C8:C9 | 1.355 |
| C9:C10 | 1.433 |
| C10:C11 | 1.353 |
| C11:O12 | 1.361 |
| O12:C8 | 1.363 |

| angle | value (degrees) |
| --- | --- |
| O1-C2-C3 | 123.9 |
| C2-C3-O4 | 111.8 |
| C3-O4-C5 | 114.0 |
| O4-C5-O6 | 123.5 |
| O4-C5-C7 | 111.5 |
| O6-C5-C7 | 125.0 |
| C5-C7-C8 | 114.1 |
| C7-C8-C9 | 133.6 |
| C7-C8-O12 | 116.1 |
| C9-C8-O12 | 110.3 |
| C8-C9-C10 | 106.3 |
| C9-C10-C11 | 106.0 |
| C10-C11-O12 | 110.6 |
| C11-O12-C8 | 106.8 |

### c1[nH]cc2c1CCCCC2

| bond | length (Å) |
| --- | --- |
| C1:N2 | 1.370 |
| N2:C3 | 1.370 |
| C3:C4 | 1.374 |
| C4:C5 | 1.428 |
| C5-C6 | 1.495 |
| C6-C7 | 1.530 |
| C7-C8 | 1.528 |
| C8-C9 | 1.528 |
| C9-C10 | 1.530 |
| C5:C1 | 1.374 |
| C10-C4 | 1.495 |

| angle | value (degrees) |
| --- | --- |
| N2-C1-C5 | 108.2 |
| C1-N2-C3 | 109.4 |
| N2-C3-C4 | 108.2 |
| C3-C4-C5 | 107.1 |
| C3-C4-C10 | 126.7 |
| C5-C4-C10 | 126.2 |
| C4-C5-C6 | 126.2 |
| C4-C5-C1 | 107.1 |
| C6-C5-C1 | 126.7 |
| C5-C6-C7 | 113.7 |
| C6-C7-C8 | 114.9 |
| C7-C8-C9 | 116.6 |
| C8-C9-C10 | 114.8 |
| C9-C10-C4 | 113.7 |

### CC(=O)N1C[C@@H](N)CC1=O

| bond | length (Å) |
| --- | --- |
| C1-C2 | 1.498 |
| C2=O3 | 1.213 |
| C2-N4 | 1.394 |
| N4-C5 | 1.459 |
| C5-C6 | 1.529 |
| C6-N7 | 1.458 |
| C6-C8 | 1.522 |
| C8-C9 | 1.515 |
| C9=O10 | 1.206 |
| C9-N4 | 1.392 |

| angle | value (degrees) |
| --- | --- |
| C1-C2-O3 | 123.3 |
| C1-C2-N4 | 118.0 |
| O3-C2-N4 | 118.7 |
| C2-N4-C5 | 119.4 |
| C2-N4-C9 | 128.3 |
| C5-N4-C9 | 112.3 |
| N4-C5-C6 | 103.6 |
| C5-C6-N7 | 108.5 |
| C5-C6-C8 | 102.8 |
| N7-C6-C8 | 108.4 |
| C6-C8-C9 | 104.2 |
| C8-C9-O10 | 126.7 |
| C8-C9-N4 | 106.7 |
| O10-C9-N4 | 126.6 |